Geometry and vibrations of O=C(N[C@@H]1C[C@@H]2NCCCN[C@H]3CCC[C@]32N1)N1CCCC1, C16H29N5O, calculated (isolated molecules, Å, at the energy minimum)

51
O=C(N[C@@H]1C[C@@H]2NCCCN[C@H]3CCC[C@]32N1)N1CCCC1 C16H29N5O
C 3.120 1.548 0.089
H 2.275 -1.650 -2.813
N -1.357 -1.475 0.990
H -3.268 1.663 3.045
H -2.782 -0.315 5.306
C -0.341 -1.631 -0.031
H 0.905 -2.597 -2.239
H 1.653 2.924 -0.658
H 2.724 0.878 -3.676
C 2.910 2.389 -2.340
C 1.083 0.751 -2.469
C 0.425 -1.180 -3.854
H 1.537 -2.643 0.393
H -3.999 -1.712 1.969
C 0.326 0.361 -3.750
H 1.273 0.950 0.847
C 1.114 -1.645 0.500
H 0.919 -1.503 -4.769
C 1.204 -1.615 -2.605
N -2.564 -0.260 2.539
H -0.602 0.278 -0.581
O -0.682 0.612 1.626
C 1.886 -0.614 -0.347
H 3.975 1.016 -0.334
H -2.860 -2.235 3.223
H -0.563 -2.590 -0.498
H -0.571 -1.616 -3.849
C 2.699 2.680 -0.860
C -3.439 -1.386 2.848
H -4.039 0.923 5.221
N -0.414 -0.593 -1.071
H -1.723 1.214 3.769
H -4.751 -1.596 4.581
H 3.268 3.581 -0.620
H 2.861 -0.994 -0.654
C -1.487 -0.314 1.710
H -0.717 0.662 -3.666
N 2.499 1.040 -2.704
N 2.123 0.565 0.457
H 0.746 0.874 -4.616
H 0.611 1.610 -1.988
C -4.362 -0.820 3.925
H -2.178 -2.042 0.886
C 0.961 -0.493 -1.589
C -3.475 0.198 4.639
H 1.155 -1.365 1.549
H 3.463 2.010 1.018
H -5.206 -0.313 3.457
C -2.705 0.840 3.491
H 3.975 2.469 -2.568
H 2.394 3.163 -2.929

Frequencies (harmonic, cm-1): 24, 43, 52, 63, 74, 107, 112, 124, 154, 170, 179, 185, 200, 235, 258, 262, 295, 320, 328, 346, 358, 380, 390, 442, 468, 472, 525, 527, 541, 572, 584, 616, 651, 700, 733, 746, 751, 777, 784, 817, 830, 841, 863, 881, 890, 893, 898, 903, 914, 935, 939, 943, 950, 986, 992, 1000, 1020, 1034, 1044, 1055, 1073, 1074, 1082, 1090, 1105, 1136, 1149, 1155, 1174, 1182, 1195, 1198, 1206, 1213, 1227, 1230, 1238, 1241, 1259, 1263, 1265, 1278, 1287, 1290, 1293, 1306, 1319, 1321, 1329, 1339, 1343, 1350, 1356, 1371, 1375, 1386, 1392, 1393, 1400, 1404, 1406, 1420, 1478, 1482, 1483, 1490, 1491, 1495, 1496, 1504, 1504, 1511, 1514, 1530, 1540, 1543, 1567, 1710, 2940, 3011, 3014, 3030, 3034, 3045, 3047, 3048, 3048, 3052, 3055, 3057, 3063, 3066, 3067, 3067, 3074, 3075, 3092, 3103, 3120, 3120, 3124, 3130, 3136, 3463, 3536, 3552, 3655
Zero-point energy: 1210.9 kJ/mol
Entropy at 298.15 K (vibrations below 60 cm^-1 counted as 60): 611.0 J/(mol K)
Rotational constants (GHz): 0.560, 0.156, 0.138